## Conformers, computed (isolated molecules, atoms numbered as in the SMILES, hydrogens last, ±0.1 kcal/mol)

### C1N[C@H]2C[C@H]3C[C@H]3C[C@H]2CO1

conformer	shape	relative energy (kcal/mol)
1	differs in other angles	0.00
2	differs in other angles	4.38
3	differs in other angles	5.00
4	differs in other angles	6.49

### C1N[C@H]2CC[C@H]2CO1

conformer	shape	relative energy (kcal/mol)
1	C4 on C3 axial; C5 on C6 axial	0.00
2	C4 on C3 axial; C5 on C6 axial	3.68
3	differs in other angles	6.39

### C1N[C@H]2CC[C@@H]2CO1

conformer	shape	relative energy (kcal/mol)
1	C4 on C3 equatorial; C5 on C6 equatorial	0.00
2	differs in other angles	2.72
3	differs in other angles	7.55

### C1N[C@H]2CC[C@H]2O1

conformer	shape	relative energy (kcal/mol)
1	differs in other angles	0.00
2	differs in other angles	5.33

### C1N[C@H]2CC[C@@H]2O1

conformer	shape	relative energy (kcal/mol)
1	differs in other angles	0.00
2	differs in other angles	0.48

### C1N[C@H]2CC[C@H]3SCC[C@H]3[C@H]2O1

conformer	shape	relative energy (kcal/mol)
1	differs in other angles	0.00
2	differs in other angles	1.31
3	differs in other angles	2.70
4	differs in other angles	2.98